Geometry (calculated, isolated molecules, Å, at the energy minimum)

17
C7H8O2
H -2.680 1.664 -0.330
C 2.140 0.502 1.645
H -2.740 -0.562 -1.495
H -1.451 -2.098 -0.042
H 1.233 -0.451 -1.510
C 2.160 0.312 0.237
C -0.899 -1.361 -0.622
C 2.138 0.677 2.840
H -1.079 1.202 0.462
H 2.135 0.824 3.891
C 1.205 -0.346 -0.434
H 2.982 0.721 -0.331
C -1.819 -0.240 -1.019
O -1.196 0.881 -1.638
C -1.788 1.051 -0.341
O 0.164 -0.926 0.204
H -0.505 -1.850 -1.518
SMILES: C#C/C=C\OC[C@H]1CO1

16
C7H8O
H 3.909 3.009 -0.252
C 0.057 0.603 -0.817
O 0.769 -0.275 -0.082
C 0.074 -1.480 0.245
H -0.073 2.436 -1.781
H -0.319 -1.944 -0.664
H -0.743 -0.723 2.139
C -2.279 -1.637 1.035
H 0.840 -2.130 0.662
C 1.846 2.251 -0.816
C 0.552 1.794 -1.180
C 2.944 2.659 -0.518
H -3.046 -1.470 1.776
H -0.942 0.299 -1.104
H -2.568 -2.150 0.126
C -1.023 -1.242 1.230
SMILES: C#C/C=C\OCC=C

25
C12H12O
C -0.667 1.160 -0.508
C -2.973 0.835 0.156
H -0.953 0.966 2.870
C 0.372 1.278 -1.587
H 0.745 1.252 1.103
H 1.598 0.047 -2.866
C 0.869 -1.641 -0.295
C -2.595 0.822 1.495
H -3.339 0.694 2.268
H -0.043 1.796 -2.454
H -0.136 -1.852 -0.641
H -2.314 1.018 -1.877
O 1.581 -0.756 -1.018
C 3.764 -1.774 1.770
H 1.223 1.859 -1.232
C 1.370 -2.246 0.791
H 4.730 -1.586 2.167
C 0.883 -0.078 -2.056
C 2.667 -1.986 1.309
C -0.299 1.146 0.837
H 0.741 -2.960 1.300
H 0.057 -0.699 -2.413
H -4.014 0.721 -0.114
C -2.014 1.003 -0.836
C -1.255 0.978 1.832
SMILES: C#C/C=C\OCCc1ccccc1

14
C5H7NO
N 1.781 1.826 -1.587
H 1.366 1.165 0.320
C -0.163 -0.887 -0.276
H -2.946 -2.740 2.789
H 1.379 1.860 -2.513
H -0.039 1.713 -0.626
C 0.913 1.183 -0.671
H -0.309 -1.890 -0.650
C -2.317 -2.092 2.231
H -0.626 0.521 1.247
H 2.672 1.355 -1.642
C -0.760 -0.477 0.857
C -1.601 -1.361 1.591
O 0.652 -0.175 -1.072
SMILES: C#C/C=C/OCN

19
C7H9NO2
C 0.023 1.005 -1.195
H -2.163 0.418 -0.042
C 1.959 2.481 -1.234
H -0.236 -0.567 1.946
C 1.107 1.499 -1.806
N -0.844 -0.590 1.147
O -1.536 -1.824 -0.623
H -0.593 0.236 -1.647
C -0.289 -2.953 1.079
H -1.036 -3.473 1.677
H 3.354 4.041 -0.356
C -1.359 0.649 0.653
H -1.723 1.252 1.478
H 1.338 1.127 -2.793
C 2.705 3.310 -0.770
O -0.368 1.447 0.026
H 0.541 -2.677 1.726
H 0.057 -3.626 0.301
C -0.937 -1.756 0.432
SMILES: C#C/C=C\OCNC(C)=O